**Proton affinities (calculated, isolated molecules, 298.15 K, ±1.8 kJ/mol)**

NCC1C=C1C=O:

ion formed,atom,proton affinity (kJ/mol)
[NH3+]CC1C=C1C=O,N,951.4

NCC1C=C1CO:

ion formed,atom,proton affinity (kJ/mol)
[NH3+]CC1C=C1CO,N,964.2

NCC1C=C1c1ccncc1:

ion formed,atom,proton affinity (kJ/mol)
NCC1C=C1c1cc[nH+]cc1,N,961.9
[NH3+]CC1C=C1c1ccncc1,N,925.6

Nc1ccc(C2C=C2S)cc1:

ion formed,atom,proton affinity (kJ/mol)
[NH3+]c1ccc(C2C=C2S)cc1,N,895.6
Nc1ccc(C2C=C2[SH2+])cc1,S,772.2

O=C(O)C1=CC1:

ion formed,atom,proton affinity (kJ/mol)
OC(=[OH+])C1=CC1,O,805.6

O=C(O)CC1=CC1:

ion formed,atom,proton affinity (kJ/mol)
OC(=[OH+])CC1=CC1,O,806.9